Computed acidities (gas phase, 298.15 K, ±0.5 kcal/mol):

C[Si](C)(C)c1cnc(O)cn1:

| ion formed | atom | deprotonation enthalpy (kcal/mol) |
| --- | --- | --- |
| C[Si](C)(C)c1cnc([O-])cn1 | O | 337.0 |

NC(=O)c1nc(Cl)co1:

| ion formed | atom | deprotonation enthalpy (kcal/mol) |
| --- | --- | --- |
| [NH-]C(=O)c1nc(Cl)co1 | N | 350.6 |

CCCCCC(N)=O:

| ion formed | atom | deprotonation enthalpy (kcal/mol) |
| --- | --- | --- |
| CCCCCC([NH-])=O | N | 360.1 |
| CCCC[CH-]C(N)=O | C | 373.8 |